Distorted molecules: calculated positions (Å) and forces (kcal/mol/Å, ±0.2); atoms in the order of the SMILES, hydrogens last

O=[N+]([O-])/C(COc1ccccc1)=N/O

Energy above the relaxed shape: 11.2 kcal/mol

atom x y z Fx Fy Fz
O1 3.245 0.646 -1.396 32.5 44.2 -8.5
N2 2.455 -0.233 -1.429 -49.2 -82.0 -24.4
O3 2.009 -0.850 -2.443 20.3 35.9 46.6
C4 2.040 -0.734 -0.077 -8.3 -41.6 -25.1
C5 1.766 0.278 0.939 0.4 32.2 3.3
O6 0.881 1.283 0.413 13.9 -12.7 9.7
C7 -0.418 0.902 0.207 10.2 39.5 -15.1
C8 -1.193 1.872 -0.446 -30.4 -20.3 -1.2
C9 -2.540 1.633 -0.727 22.4 -27.6 27.1
C10 -3.137 0.417 -0.314 48.8 -1.2 6.1
C11 -2.348 -0.557 0.312 38.0 66.7 -15.9
C12 -0.943 -0.275 0.574 -61.9 -66.5 12.5
N13 1.972 -2.016 -0.022 4.8 12.8 -1.9
O14 1.633 -2.472 1.242 -0.7 63.1 8.3
H15 1.385 -0.205 1.835 -0.2 2.9 1.5
H16 2.694 0.823 1.142 -6.2 -2.9 3.9
H17 -0.745 2.782 -0.729 12.1 20.3 -6.0
H18 -3.135 2.367 -1.194 -9.9 16.8 -11.8
H19 -4.147 0.230 -0.520 -28.7 -5.2 -4.8
H20 -2.775 -1.463 0.589 -10.7 -33.3 11.9
H21 -0.407 -1.082 1.077 1.8 10.8 -4.8
H22 1.618 -3.391 1.171 0.9 -51.7 -11.5

CC/C=C/C=C/C=C/C(C)(C)C

Energy above the relaxed shape: 13.3 kcal/mol

atom x y z Fx Fy Fz
C1 0.986 5.635 2.415 0.5 43.8 -26.2
C2 1.955 4.527 2.084 -0.9 -13.8 -2.1
C3 1.235 3.203 2.037 12.0 -6.3 -23.7
C4 1.193 2.393 0.952 11.6 30.3 10.6
C5 0.532 1.141 0.893 -31.2 -14.6 63.5
C6 0.439 0.353 -0.154 0.3 -34.7 -62.3
C7 -0.272 -0.944 -0.254 -3.7 33.2 65.8
C8 -0.313 -1.698 -1.330 8.4 -19.3 -13.7
C9 -0.927 -3.046 -1.453 -72.9 -7.4 -6.4
C10 0.074 -4.074 -1.874 7.2 -27.7 4.3
C11 -2.053 -2.958 -2.585 72.9 -16.8 -22.4
C12 -1.658 -3.512 -0.155 8.0 61.2 -6.1
H13 0.209 5.790 1.633 9.8 -10.7 10.0
H14 0.490 5.513 3.351 -8.1 -8.0 15.8
H15 1.489 6.627 2.467 -1.8 -15.0 1.2
H16 2.739 4.482 2.855 -3.9 0.7 -4.4
H17 2.455 4.710 1.119 -4.1 -1.2 7.4
H18 0.725 2.882 2.923 -4.8 -1.9 11.4
H19 1.679 2.723 0.046 4.0 1.6 -3.9
H20 0.022 0.783 1.830 11.5 11.1 -18.6
H21 0.941 0.663 -1.084 -4.4 -1.5 7.3
H22 -0.782 -1.254 0.703 11.7 5.0 -26.5
H23 0.231 -1.374 -2.199 3.3 5.1 -9.6
H24 -0.389 -5.084 -2.071 8.9 23.7 9.0
H25 0.845 -4.156 -1.098 -1.8 -5.9 -4.3
H26 0.560 -3.776 -2.787 6.2 3.3 -9.8
H27 -1.546 -2.596 -3.531 -14.0 -10.3 19.4
H28 -2.519 -3.920 -2.797 2.3 -1.1 3.7
H29 -2.764 -2.255 -2.333 -36.9 33.3 14.5
H30 -2.479 -2.802 0.153 22.8 -10.9 -7.2
H31 -0.920 -3.569 0.634 -1.0 -5.2 9.5
H32 -2.137 -4.423 -0.313 -11.8 -40.2 -6.1

CC(=O)O[C@@H](O)/C=C\C(=O)Oc1ccccc1

Energy above the relaxed shape: 60.0 kcal/mol

atom x y z Fx Fy Fz
C1 -2.370 -3.482 -0.429 87.9 108.8 201.0
C2 -2.934 -2.114 -0.372 3.8 48.1 13.3
O3 -3.728 -1.642 -1.159 9.8 -8.9 9.5
O4 -2.447 -1.371 0.710 -25.2 -10.5 -25.3
C5 -2.904 0.044 0.678 -71.6 -70.4 -37.5
O6 -4.345 0.143 0.879 78.7 22.2 61.7
C7 -2.251 0.671 1.730 42.2 76.9 149.3
C8 -0.953 1.067 1.871 -45.3 -55.5 -95.5
C9 -0.006 0.823 0.730 0.5 34.5 40.9
O10 -0.241 0.322 -0.313 -17.8 -30.3 -42.6
O11 1.163 1.382 1.032 64.5 -13.4 -26.4
C12 2.295 1.176 -0.007 -54.8 7.5 128.2
C13 2.166 1.880 -1.112 21.8 -13.6 -80.0
C14 3.236 1.726 -2.017 23.5 7.7 18.0
C15 4.417 1.115 -1.594 -7.2 22.0 -39.0
C16 4.482 0.646 -0.304 107.1 -48.4 -17.0
C17 3.464 0.615 0.519 -89.3 9.5 36.1
H18 -1.277 -3.439 -0.440 -6.1 -0.7 -0.2
H19 -2.690 -3.931 0.523 6.8 -5.2 -8.8
H20 -2.731 -3.899 -1.150 -89.3 -114.9 -186.4
H21 -2.643 0.356 -0.297 4.4 15.1 -21.4
H22 -4.674 -0.157 0.089 -34.7 -27.2 -68.9
H23 -2.855 0.910 2.722 18.2 -16.2 -56.1
H24 -0.552 1.539 2.671 17.3 28.5 57.0
H25 1.242 2.215 -1.492 -20.2 17.0 2.9
H26 3.242 2.202 -2.968 -7.9 3.2 -14.9
H27 5.261 1.062 -2.307 -12.0 -1.6 17.3
H28 5.394 0.122 0.044 -8.2 14.5 -9.1
H29 3.456 0.205 1.523 2.9 1.4 -6.0